Conformers of C=C[C@H](S/C=C\F)C1CC1 (calculated, isolated molecules, atoms numbered as in the SMILES, hydrogens last, ±0.004 eV)

{"conformer": "1", "shape": "C1-C2-C3-S4 -117°; C2-C3-S4-C5 59°; C3-S4-C5-C6 160°; C2-C3-C8-C9 -157°", "delta_e_ev": 0.000}
{"conformer": "2", "shape": "C1-C2-C3-S4 -115°; C2-C3-S4-C5 57°; C3-S4-C5-C6 42°; C2-C3-C8-C9 -88°", "delta_e_ev": 0.016}
{"conformer": "3", "shape": "C1-C2-C3-S4 123°; C2-C3-S4-C5 -62°; C3-S4-C5-C6 -155°; C2-C3-C8-C9 -152°", "delta_e_ev": 0.020}
{"conformer": "4", "shape": "C1-C2-C3-S4 -116°; C2-C3-S4-C5 64°; C3-S4-C5-C6 160°; C2-C3-C8-C9 41°", "delta_e_ev": 0.033}
{"conformer": "5", "shape": "C1-C2-C3-S4 118°; C2-C3-S4-C5 -51°; C3-S4-C5-C6 -166°; C2-C3-C8-C9 94°", "delta_e_ev": 0.052}